Bonds broken and formed, computed (isolated molecules, 298.15 K, bond dissociation enthalpies in kcal/mol, ±0.6 kcal/mol)

Nc1ccc(C=CC=NCl)cc1 + hydrogen chloride (Cl) → chlorine (ClCl) + N=CC=Cc1ccc(N)cc1: ΔH 10.4 kcal/mol
  broken: Cl-N in Nc1ccc(C=CC=NCl)cc1 56.4, Cl-H in hydrogen chloride (Cl) 103.0
  formed: Cl-Cl in chlorine (ClCl) 57.8, N-H in N=CC=Cc1ccc(N)cc1 91.2

O=C(O)N=CC=Cc1ccc(Cl)cc1 + chlorine (ClCl) → O=C(O)N=CC=Cc1ccc(Cl)cc1Cl + hydrogen chloride (Cl): ΔH -27.6 kcal/mol
  broken: C-H in O=C(O)N=CC=Cc1ccc(Cl)cc1 112.7, Cl-Cl in chlorine (ClCl) 57.8
  formed: C-Cl in O=C(O)N=CC=Cc1ccc(Cl)cc1Cl 95.1, H-Cl in hydrogen chloride (Cl) 103.0